## Calculated bond dissociation enthalpies (isolated molecules, 298.15 K, some bonds left out, machine-learned potential, ±2 kJ/mol)

### OCc1cc2cccc(C(F)(F)F)c2[nH]1

bond	radicals formed	bond dissociation enthalpy (kJ/mol)
C-H	OCc1[c]c2cccc(C(F)(F)F)c2[nH]1 + [H] (hydrogen atom)	503.1
C-F	OCc1cc2cccc([C](F)F)c2[nH]1 + [F] (fluorine atom)	496.1
C-H	OCc1cc2cc[c]c(C(F)(F)F)c2[nH]1 + [H] (hydrogen atom)	477.6
C-H	OCc1cc2c[c]cc(C(F)(F)F)c2[nH]1 + [H] (hydrogen atom)	475.7
C-H	OCc1cc2[c]ccc(C(F)(F)F)c2[nH]1 + [H] (hydrogen atom)	474.1
C-C	OCc1cc2ccc[c]c2[nH]1 + F[C](F)F	468.1
C-C	[CH2]O + FC(F)(F)c1cccc2c[c][nH]c12	449.1
O-H	[O]Cc1cc2cccc(C(F)(F)F)c2[nH]1 + [H] (hydrogen atom)	439.9
N-H	OCC1=Cc2cccc(C(F)(F)F)c2[N]1 + [H] (hydrogen atom)	398.6
C-H	O[CH]c1cc2cccc(C(F)(F)F)c2[nH]1 + [H] (hydrogen atom)	341.8
C-O	[OH] (hydroxyl radical) + [CH2]c1cc2cccc(C(F)(F)F)c2[nH]1	328.5

### CC(=O)Nc1cc(C=O)no1

bond	radicals formed	bond dissociation enthalpy (kJ/mol)
C-H	CC(=O)Nc1[c]c(C=O)no1 + [H] (hydrogen atom)	519.3
C-N	CC([NH])=O + O=Cc1c[c]on1	494.2
C-H	[CH2]C(=O)Nc1cc(C=O)no1 + [H] (hydrogen atom)	423.1
C-C	CC(=O)Nc1c[c]no1 + [CH]=O (formyl radical)	418.7
N-H	CC(=O)[N]c1cc(C=O)no1 + [H] (hydrogen atom)	399.3
C-H	CC(=O)Nc1cc([C]=O)no1 + [H] (hydrogen atom)	388.0
C-C	[CH3] (methyl radical) + O=[C]Nc1cc(C=O)no1	379.3
C-N	C[C]=O (acetyl radical) + [NH]c1cc(C=O)no1	332.3

### O=Cc1coc(CO)n1

bond	radicals formed	bond dissociation enthalpy (kJ/mol)
C-H	O=Cc1[c]oc(CO)n1 + [H] (hydrogen atom)	513.2
C-C	O=Cc1co[c]n1 + [CH2]O	455.1
O-H	[O]Cc1nc(C=O)co1 + [H] (hydrogen atom)	450.2
C-C	[CH]=O (formyl radical) + OCc1n[c]co1	436.7
C-H	O=[C]c1coc(CO)n1 + [H] (hydrogen atom)	384.3
C-H	O=Cc1coc([CH]O)n1 + [H] (hydrogen atom)	341.7
C-O	[CH2]c1nc(C=O)co1 + [OH] (hydroxyl radical)	339.3

### C=CC1CCN(Cl)CC1

bond	radicals formed	bond dissociation enthalpy (kJ/mol)
C-H	[CH]=CC1CCN(Cl)CC1 + [H] (hydrogen atom)	466.8
C-H	C=[C]C1CCN(Cl)CC1 + [H] (hydrogen atom)	452.7
C-H	C=CC1[CH]CN(Cl)CC1 + [H] (hydrogen atom)	421.3
C-C	[CH]=C (vinyl radical) + ClN1CC[CH]CC1	419.2
C-H	C=C[C]1CCN(Cl)CC1 + [H] (hydrogen atom)	352.5
Cl-N	C=CC1CC[N]CC1 + [Cl] (chlorine atom)	249.0